# Electron affinities of radicals, computed (gas phase, 298.15 K, machine-learned potential, ±0.02 eV)

{"radical": "CC(C)(C)[NH]", "anion": "CC(C)(C)[NH-]", "electron_affinity_ev": 0.839}
{"radical": "CC(C)(C)[O]", "anion": "CC(C)(C)[O-]", "electron_affinity_ev": 1.919}
{"radical": "CC(C)([CH]C#N)C=O", "anion": "CC(C)(C=O)[CH-]C#N", "electron_affinity_ev": 2.059}
{"radical": "CC(C)([CH]C=O)C=O", "anion": "CC(C)(C=O)[CH-]C=O", "electron_affinity_ev": 2.105}
{"radical": "CC(C)(C)[S]", "anion": "CC(C)(C)[S-]", "electron_affinity_ev": 2.108}
{"radical": "CC(C)([CH]C(=O)O)C=O", "anion": "CC(C)(C=O)[CH-]C(=O)O", "electron_affinity_ev": 2.257}
{"radical": "CC(C)(C=O)C[O]", "anion": "CC(C)(C=O)C[O-]", "electron_affinity_ev": 2.332}
{"radical": "CC(C)(C=O)CC([O])=O", "anion": "CC(C)(C=O)CC(=O)[O-]", "electron_affinity_ev": 3.714}